## Bond lengths and angles (computed, gas phase, atoms numbered as in the SMILES, hydrogens last)

### O=C(O)c1ccc2ccc(F)cc2n1

bond     length (Å)
O1=C2    1.200
C2-O3    1.333
C2-C4    1.506
C4:C5    1.409
C5:C6    1.368
C6:C7    1.413
C7:C8    1.416
C8:C9    1.369
C9:C10   1.407
C10-F11  1.338
C10:C12  1.363
C12:C13  1.414
C13:N14  1.360
N14:C4   1.315
C13:C7   1.418
O3-H15   0.974
C5-H16   1.079
C6-H17   1.082
C8-H18   1.081
C9-H19   1.080
C12-H20  1.079

angle       value (degrees)
O1-C2-O3    123.3
O1-C2-C4    122.7
O3-C2-C4    113.9
C2-C4-C5    119.6
C2-C4-N14   115.7
C5-C4-N14   124.7
C4-C5-C6    117.9
C5-C6-C7    119.6
C6-C7-C8    122.8
C6-C7-C13   118.1
C8-C7-C13   119.1
C7-C8-C9    120.6
C8-C9-C10   118.9
C9-C10-F11  117.4

### CO[C@@]1(C)[C@@H](NN)CCC[C@@H]1O

bond     length (Å)
C1-O2    1.418
O2-C3    1.435
C3-C4    1.522
C3-C5    1.542
C5-N6    1.463
N6-N7    1.433
C5-C8    1.525
C8-C9    1.523
C9-C10   1.523
C10-C11  1.523
C11-O12  1.429
C11-C3   1.535
C1-H13   1.087
C1-H14   1.087
C1-H15   1.091
C4-H16   1.087
C4-H17   1.090
C4-H18   1.087
C5-H19   1.100
N6-H20   1.012
N7-H21   1.010
N7-H22   1.016
C8-H23   1.089
C8-H24   1.092
C9-H25   1.091
C9-H26   1.090
C10-H27  1.094
C10-H28  1.093
C11-H29  1.094
O12-H30  0.959

angle       value (degrees)
C1-O2-C3    118.3
O2-C3-C4    111.0
O2-C3-C5    103.5
O2-C3-C11   110.4
C4-C3-C5    110.2
C4-C3-C11   112.2
C5-C3-C11   109.2
C3-C5-N6    108.9
C3-C5-C8    112.8
N6-C5-C8    109.3
C5-N6-N7    109.3
C5-C8-C9    111.3
C8-C9-C10   110.5
C9-C10-C11  111.8